## Computed bond dissociation enthalpies (isolated molecules, 298.15 K, ±0.02 eV)

### CCOCCl

bond	radicals formed	bond dissociation enthalpy (eV)
C-Cl	[CH2]OCC + chlorine atom ([Cl])	3.619
C-O	ethyl radical ([CH2]C) + [O]CCl	3.744
C-O	CC[O] + [CH2]Cl	3.759
C-C	methyl radical ([CH3]) + [CH2]OCCl	3.879
C-H	CCO[CH]Cl + hydrogen atom ([H])	4.177
C-H	C[CH]OCCl + hydrogen atom ([H])	4.190
C-H	[CH2]COCCl + hydrogen atom ([H])	4.457

### CC(C)C1CN(Cc2ccccc2)CCO1

bond	radicals formed	bond dissociation enthalpy (eV)
C-N	CC(C)C1C[N]CCO1 + benzyl radical ([CH2]c1ccccc1)	3.019
C-H	CC(C)C1CN([CH]c2ccccc2)CCO1 + hydrogen atom ([H])	3.675
C-C	isopropyl radical (C[CH]C) + [CH]1CN(Cc2ccccc2)CCO1	3.784
C-C	methyl radical ([CH3]) + C[CH]C1CN(Cc2ccccc2)CCO1	3.860
C-H	CC(C)C1CN(Cc2ccccc2)[CH]CO1 + hydrogen atom ([H])	4.041
C-H	CC(C)C1[CH]N(Cc2ccccc2)CCO1 + hydrogen atom ([H])	4.047
C-C	[CH2]N1CCOC(C(C)C)C1 + phenyl radical ([c]1ccccc1)	4.157
C-H	CC(C)[C]1CN(Cc2ccccc2)CCO1 + hydrogen atom ([H])	4.177
C-H	CC(C)C1CN(Cc2ccccc2)C[CH]O1 + hydrogen atom ([H])	4.217
C-H	C[C](C)C1CN(Cc2ccccc2)CCO1 + hydrogen atom ([H])	4.233
C-H	[CH2]C(C)C1CN(Cc2ccccc2)CCO1 + hydrogen atom ([H])	4.412
C-H	CC(C)C1CN(Cc2c[c]ccc2)CCO1 + hydrogen atom ([H])	4.875
C-H	CC(C)C1CN(Cc2[c]cccc2)CCO1 + hydrogen atom ([H])	4.889
C-H	CC(C)C1CN(Cc2cc[c]cc2)CCO1 + hydrogen atom ([H])	4.891

### OCC(Cl)c1cccs1

bond	radicals formed	bond dissociation enthalpy (eV)
C-Cl	OC[CH]c1cccs1 + chlorine atom ([Cl])	3.077
C-C	[CH2]O + Cl[CH]c1cccs1	3.174
C-H	OC[C](Cl)c1cccs1 + hydrogen atom ([H])	3.709
C-H	O[CH]C(Cl)c1cccs1 + hydrogen atom ([H])	4.121
C-O	hydroxyl radical ([OH]) + [CH2]C(Cl)c1cccs1	4.154
C-C	OC[CH]Cl + [c]1cccs1	4.629
O-H	[O]CC(Cl)c1cccs1 + hydrogen atom ([H])	4.661
C-H	OCC(Cl)c1c[c]cs1 + hydrogen atom ([H])	5.024
C-H	OCC(Cl)c1[c]ccs1 + hydrogen atom ([H])	5.024
C-H	OCC(Cl)c1cc[c]s1 + hydrogen atom ([H])	5.108

### CC(=O)C1CCCSC1

bond	radicals formed	bond dissociation enthalpy (eV)
C-C	acetyl radical (C[C]=O) + [CH]1CCCSC1	3.515
C-C	methyl radical ([CH3]) + O=[C]C1CCCSC1	3.634
C-H	CC(=O)[C]1CCCSC1 + hydrogen atom ([H])	3.814
C-H	CC(=O)C1CC[CH]SC1 + hydrogen atom ([H])	4.051
C-H	CC(=O)C1[CH]SCCC1 + hydrogen atom ([H])	4.070
C-H	[CH2]C(=O)C1CCCSC1 + hydrogen atom ([H])	4.166
C-H	CC(=O)C1C[CH]CSC1 + hydrogen atom ([H])	4.254
C-H	CC(=O)C1[CH]CCSC1 + hydrogen atom ([H])	4.315